Bond lengths and angles (computed, isolated molecules, atoms numbered as in the SMILES, hydrogens last)

O=C(O[C@@H]1CS[C@@H]2C[C@H](CCO)NC[C@H]12)c1nncs1

bond     length (Å)
O1=C2    1.207
C2-O3    1.327
O3-C4    1.444
C4-C5    1.514
C5-S6    1.809
S6-C7    1.838
C7-C8    1.530
C8-C9    1.522
C9-C10   1.527
C10-C11  1.522
C11-O12  1.414
C9-N13   1.480
N13-C14  1.469
C14-C15  1.526
C2-C16   1.485
C16:N17  1.302
N17:N18  1.362
N18:C19  1.305
C19:S20  1.709
C15-C4   1.526
S20:C16  1.718
C15-C7   1.542

angle      value (degrees)
O1-C2-O3   125.9
O1-C2-C16  121.9
O3-C2-C16  112.2
C2-O3-C4   115.5
O3-C4-C5   107.3
O3-C4-C15  112.9
C5-C4-C15  108.2
C4-C5-S6   103.9
C5-S6-C7   94.4
S6-C7-C8   112.4
S6-C7-C15  107.4
C8-C7-C15  111.4
C7-C8-C9   109.4
C8-C9-C10  113.8

O=C(O[C@@H]1CS[C@H]2C[C@@H](CCO)NC[C@H]21)c1nncs1

bond     length (Å)
O1=C2    1.206
C2-O3    1.326
O3-C4    1.444
C4-C5    1.522
C5-S6    1.825
S6-C7    1.830
C7-C8    1.529
C8-C9    1.525
C9-C10   1.520
C10-C11  1.513
C11-O12  1.421
C9-N13   1.460
N13-C14  1.454
C14-C15  1.521
C2-C16   1.486
C16:N17  1.302
N17:N18  1.363
N18:C19  1.305
C19:S20  1.709
C15-C4   1.517
S20:C16  1.718
C15-C7   1.527

angle      value (degrees)
O1-C2-O3   126.1
O1-C2-C16  121.9
O3-C2-C16  112.1
C2-O3-C4   115.7
O3-C4-C5   111.6
O3-C4-C15  107.0
C5-C4-C15  107.2
C4-C5-S6   105.8
C5-S6-C7   94.3
S6-C7-C8   111.9
S6-C7-C15  105.0
C8-C7-C15  112.8
C7-C8-C9   111.6
C8-C9-C10  112.6

O=C(O[C@@H]1CS[C@@H]2CC[C@@H]2C1)c1cnccn1

bond     length (Å)
O1=C2    1.208
C2-O3    1.330
O3-C4    1.448
C4-C5    1.513
C5-S6    1.804
S6-C7    1.794
C7-C8    1.542
C8-C9    1.548
C9-C10   1.550
C10-C11  1.527
C2-C12   1.498
C12:C13  1.394
C13:N14  1.333
N14:C15  1.333
C15:C16  1.392
C16:N17  1.331
C11-C4   1.517
N17:C12  1.333
C10-C7   1.547

angle      value (degrees)
O1-C2-O3   125.1
O1-C2-C12  122.2
O3-C2-C12  112.7
C2-O3-C4   115.7
O3-C4-C5   105.3
O3-C4-C11  109.1
C5-C4-C11  111.5
C4-C5-S6   111.1
C5-S6-C7   100.1
S6-C7-C8   123.7
S6-C7-C10  120.4
C8-C7-C10  88.8
C7-C8-C9   87.0
C8-C9-C10  88.5

O=C(O[C@@H]1CS[C@@H]2CC[C@H]2C1)c1cnccn1

bond     length (Å)
O1=C2    1.208
C2-O3    1.328
O3-C4    1.444
C4-C5    1.532
C5-S6    1.818
S6-C7    1.794
C7-C8    1.537
C8-C9    1.559
C9-C10   1.544
C10-C11  1.508
C2-C12   1.497
C12:C13  1.394
C13:N14  1.333
N14:C15  1.333
C15:C16  1.392
C16:N17  1.330
C11-C4   1.530
N17:C12  1.333
C10-C7   1.525

angle      value (degrees)
O1-C2-O3   125.1
O1-C2-C12  122.3
O3-C2-C12  112.5
C2-O3-C4   116.2
O3-C4-C5   110.7
O3-C4-C11  105.4
C5-C4-C11  115.4
C4-C5-S6   116.7
C5-S6-C7   91.9
S6-C7-C8   128.1
S6-C7-C10  113.5
C8-C7-C10  88.1
C7-C8-C9   86.0
C8-C9-C10  86.6